# Bonds broken and formed (computed, isolated molecules, 298.15 K, bond dissociation enthalpies in kcal/mol, from a machine-learned potential, ±0.5 kcal/mol)

C=CCCOCSC + ClCl -> Cl + C=CC(Cl)COCSC
Broken: H-C in C=CCCOCSC 86.0, Cl-Cl in ClCl 57.8
Formed: H-Cl in Cl 103.0, C-Cl in C=CC(Cl)COCSC 70.0
ΔH = 143.8 - 173.0 = -29.2 kcal/mol

C=CCOCC + O -> CCOCC=CO + [H][H]
Broken: C-H in C=CCOCC 111.5, O-H in O 118.6
Formed: C-O in CCOCC=CO 111.3, H-H in [H][H] 104.1
ΔH = 230.1 - 215.4 = 14.7 kcal/mol

C=CCOCC(C)C + O -> CC(C)O + C=CCOC
Broken: C-C in C=CCOCC(C)C 85.7, O-H in O 118.6
Formed: C-O in CC(C)O 95.4, C-H in C=CCOC 96.3
ΔH = 204.3 - 191.7 = 12.6 kcal/mol

C=CCOCC(N)=O + BrBr -> C=CBr + NC(=O)COCBr
Broken: C-C in C=CCOCC(N)=O 97.5, Br-Br in BrBr 46.0
Formed: C-Br in C=CBr 79.8, C-Br in NC(=O)COCBr 68.9
ΔH = 143.5 - 148.7 = -5.2 kcal/mol